Calculated reaction enthalpies from bond strengths (gas phase, 298.15 K, bond dissociation enthalpies in kJ/mol, from a machine-learned potential, ±2 kJ/mol):

C1CC(CCC2CC2)C1 + Br (hydrogen bromide) → BrCCC1CC1 + C1CCC1 (cyclobutane)
Broken: C-C in C1CC(CCC2CC2)C1 377.4, Br-H in Br (hydrogen bromide) 364.7
Formed: C-Br in BrCCC1CC1 299.1, C-H in C1CCC1 (cyclobutane) 417.6
ΔH = 742.1 - 716.7 = 25.4 kJ/mol

C=Cc1ccnc(NC(C)=O)n1 + C (methane) → CNC(C)=O (N-methylacetamide) + C=Cc1ccncn1
Broken: N-C in C=Cc1ccnc(NC(C)=O)n1 471.6, C-H in C (methane) 438.0
Formed: N-C in CNC(C)=O (N-methylacetamide) 394.4, C-H in C=Cc1ccncn1 454.0
ΔH = 909.6 - 848.4 = 61.2 kJ/mol

CC(O)c1ccncc1 + OO (hydrogen peroxide) → OCC(O)c1ccncc1 + O (water)
Broken: C-H in CC(O)c1ccncc1 431.5, O-O in OO (hydrogen peroxide) 209.5
Formed: C-O in OCC(O)c1ccncc1 406.0, H-O in O (water) 496.4
ΔH = 641.0 - 902.4 = -261.4 kJ/mol

Fc1ccc(CCC2CC2)cc1 + S (hydrogen sulfide) → SCC1CC1 + Cc1ccc(F)cc1
Broken: C-C in Fc1ccc(CCC2CC2)cc1 313.6, S-H in S (hydrogen sulfide) 380.5
Formed: C-S in SCC1CC1 302.6, C-H in Cc1ccc(F)cc1 375.1
ΔH = 694.1 - 677.7 = 16.4 kJ/mol